Calculated conformers (gas phase, atoms numbered as in the SMILES, hydrogens last, machine-learned potential, ±0.004 eV):

**CCC[Si](C)(C)CCn1nccn1**

conformer	shape	relative energy (eV)
1	C1-C2-C3-Si4 180°; C2-C3-Si4-C5 60°; C3-Si4-C7-C8 -47°; Si4-C7-C8-N9 -59°; C7-C8-N9-N10 116°	0.000
2	C1-C2-C3-Si4 177°; C2-C3-Si4-C5 58°; C3-Si4-C7-C8 74°; Si4-C7-C8-N9 -60°; C7-C8-N9-N10 115°	0.005
3	C1-C2-C3-Si4 178°; C2-C3-Si4-C5 59°; C3-Si4-C7-C8 -166°; Si4-C7-C8-N9 -59°; C7-C8-N9-N10 114°	0.013
4	C1-C2-C3-Si4 -180°; C2-C3-Si4-C5 59°; C3-Si4-C7-C8 -178°; Si4-C7-C8-N9 180°; C7-C8-N9-N10 -87°	0.047
5	C1-C2-C3-Si4 -180°; C2-C3-Si4-C5 59°; C3-Si4-C7-C8 60°; Si4-C7-C8-N9 -180°; C7-C8-N9-N10 -87°	0.049

**CCC[Si](C)(C)c1ncsn1**

conformer	shape	relative energy (eV)
1	C1-C2-C3-Si4 -178°; C2-C3-Si4-C5 -58°; C3-Si4-C7-N8 43°	0.000
2	C1-C2-C3-Si4 -62°; C2-C3-Si4-C5 -43°; C3-Si4-C7-N8 51°	0.011
3	C1-C2-C3-Si4 -180°; C2-C3-Si4-C5 -58°; C3-Si4-C7-N8 -119°	0.016
4	C1-C2-C3-Si4 180°; C2-C3-Si4-C5 61°; C3-Si4-C7-N8 170°	0.019
5	C1-C2-C3-Si4 -180°; C2-C3-Si4-C5 62°; C3-Si4-C7-N8 -1°	0.036

**CCC[Si](C)(C)n1cnnn1**

conformer	shape	relative energy (eV)
1	C1-C2-C3-Si4 179°; C2-C3-Si4-C5 -173°; C3-Si4-N7-C8 124°	0.000
2	C1-C2-C3-Si4 -66°; C2-C3-Si4-C5 -43°; C3-Si4-N7-C8 -123°	0.029
3	C1-C2-C3-Si4 180°; C2-C3-Si4-C5 -176°; C3-Si4-N7-C8 -60°	0.043
4	C1-C2-C3-Si4 -180°; C2-C3-Si4-C5 65°; C3-Si4-N7-C8 63°	0.062
5	C1-C2-C3-Si4 180°; C2-C3-Si4-C5 -63°; C3-Si4-N7-C8 -180°	0.068